# Electron affinities of radicals (calculated, gas phase, 298.15 K, ±2 kJ/mol)

| radical | anion | electron affinity (kJ/mol) |
| --- | --- | --- |
| [CH2]C(=O)C1CC(S)C(=O)O1 | [CH2-]C(=O)C1CC(S)C(=O)O1 | 255 |
| CC(=O)[C]1CC(S)C(=O)O1 | CC(=O)[C-]1CC(S)C(=O)O1 | 196 |
| CC(=O)C1C[C](S)C(=O)O1 | CC(=O)C1C[C-](S)C(=O)O1 | 203 |
| CC(=O)C1CC([S])C(=O)O1 | CC(=O)C1CC([S-])C(=O)O1 | 287 |